# Conformers of C#CCCC(=O)/N=C/c1ccccc1 (calculated, isolated molecules, atoms numbered as in the SMILES, hydrogens last, machine-learned potential, ±0.004 eV)

conformer: shape | energy above the lowest (eV)
1: C2-C3-C4-C5 180°; C3-C4-C5-O6 -6°; C4-C5-N7-C8 -140°; N7-C8-C9-C10 180° | 0.000
2: C2-C3-C4-C5 72°; C3-C4-C5-O6 17°; C4-C5-N7-C8 140°; N7-C8-C9-C10 -180° | 0.020
3: C2-C3-C4-C5 180°; C3-C4-C5-O6 0°; C4-C5-N7-C8 -180°; N7-C8-C9-C10 0° | 0.032
4: C2-C3-C4-C5 -72°; C3-C4-C5-O6 -10°; C4-C5-N7-C8 142°; N7-C8-C9-C10 -179° | 0.047
5: C2-C3-C4-C5 178°; C3-C4-C5-O6 99°; C4-C5-N7-C8 -142°; N7-C8-C9-C10 179° | 0.054